## Conformers of C=CCCOCOCC(F)F (calculated, gas phase, atoms numbered as in the SMILES, hydrogens last, machine-learned potential, ±0.1 kcal/mol)

{"conformer": "1", "shape": "C1-C2-C3-C4 -121°; C2-C3-C4-O5 69°; C3-C4-O5-C6 -178°; C4-O5-C6-O7 71°; O5-C6-O7-C8 72°", "relative_energy_kcal_per_mol": 0.00}
{"conformer": "2", "shape": "C1-C2-C3-C4 117°; C2-C3-C4-O5 177°; C3-C4-O5-C6 178°; C4-O5-C6-O7 66°; O5-C6-O7-C8 64°", "relative_energy_kcal_per_mol": 0.94}
{"conformer": "3", "shape": "C1-C2-C3-C4 -117°; C2-C3-C4-O5 -175°; C3-C4-O5-C6 -176°; C4-O5-C6-O7 -67°; O5-C6-O7-C8 -68°", "relative_energy_kcal_per_mol": 1.22}
{"conformer": "4", "shape": "C1-C2-C3-C4 -116°; C2-C3-C4-O5 -173°; C3-C4-O5-C6 -95°; C4-O5-C6-O7 70°; O5-C6-O7-C8 67°", "relative_energy_kcal_per_mol": 1.54}
{"conformer": "5", "shape": "C1-C2-C3-C4 115°; C2-C3-C4-O5 175°; C3-C4-O5-C6 86°; C4-O5-C6-O7 70°; O5-C6-O7-C8 64°", "relative_energy_kcal_per_mol": 2.09}